Conformers of C#C[C@@H]1CCC[C@H]1OC(C)=O (calculated, gas phase, atoms numbered as in the SMILES, hydrogens last, ±0.1 kcal/mol)

{"conformer": "1", "shape": "C6-C7-O8-C9 -167°; C7-O8-C9-C10 180°", "energy_above_the_lowest_kcal_per_mol": 0.00}
{"conformer": "2", "shape": "C6-C7-O8-C9 -82°; C7-O8-C9-C10 -179°", "energy_above_the_lowest_kcal_per_mol": 0.06}
{"conformer": "3", "shape": "C6-C7-O8-C9 -79°; C7-O8-C9-C10 -179°", "energy_above_the_lowest_kcal_per_mol": 0.39}